# Calculated vibrations of C/C=C(/C)[Si](C)(C)C, C7H16Si (gas phase, harmonic)

Harmonic vibrations (cm^-1): 40, 115, 130, 139, 154, 161, 193, 197, 206, 219, 223, 245, 263, 326, 431, 487, 563, 658, 677, 698, 700, 769, 771, 840, 862, 864, 869, 921, 1050, 1061, 1064, 1085, 1196, 1288, 1288, 1296, 1362, 1412, 1417, 1456, 1459, 1461, 1468, 1469, 1477, 1491, 1492, 1495, 1504, 1676, 3020, 3028, 3028, 3028, 3032, 3083, 3087, 3089, 3100, 3106, 3107, 3110, 3114, 3119, 3119, 3143
Zero-point energy: 550.3 kJ/mol
Entropy at 298.15 K (vibrations below 60 cm^-1 counted as 60): 454.0 J/(mol K)
Rotational constants (GHz): 1.833, 1.361, 1.052